Computed positions (Å), displacements from the relaxed shape (Å), forces (kcal/mol/Å, ±0.2) and work on the way back, half of force times distance (kcal/mol), a distorted molecule. Atoms in the order of the SMILES, hydrogens last

CSC#CCCCl

14
positions, displacements, forces, work
C -1.806 -1.082 -2.726 0.008 -0.026 -0.033 -0.5 52.8 54.7 1.6
S -0.479 -1.880 -1.787 0.019 0.022 0.001 -0.4 -18.0 -10.4 0.2
C -0.143 -0.737 -0.618 0.001 -0.006 0.010 -6.0 -1.4 -9.1 0.0
C 0.118 0.094 0.214 -0.009 0.002 -0.004 9.0 16.9 23.5 0.1
C 0.495 1.057 1.275 -0.006 0.006 0.019 12.6 -18.0 -21.7 0.3
C 1.641 0.486 2.117 0.009 -0.001 0.014 18.8 21.9 -26.2 0.1
Cl 2.091 1.683 3.390 0.001 0.031 0.018 -1.9 -9.4 -6.4 0.2
H -1.407 -0.137 -3.134 0.030 0.000 -0.002 -8.9 -11.3 1.6 0.1
H -2.659 -0.869 -2.027 -0.008 -0.020 0.007 19.3 -1.9 -15.6 0.1
H -2.156 -1.710 -3.468 -0.031 0.030 0.011 -7.9 -31.5 -34.3 0.5
H 0.814 1.971 0.809 -0.010 -0.019 0.003 4.3 10.8 -3.6 0.1
H -0.365 1.285 1.866 -0.013 0.014 -0.031 -10.6 1.6 14.6 0.1
H 1.310 -0.408 2.576 -0.022 0.022 -0.025 -0.9 -18.3 14.9 0.4
H 2.563 0.292 1.490 0.046 -0.007 -0.012 -26.9 6.0 18.1 0.7

Sum of the work: 4.7 kcal/mol. Energy above the relaxed shape: 4.7 kcal/mol